Proton affinities of CC(CN)CC(=O)O, calculated (isolated molecules, 298.15 K, ±1.9 kJ/mol):

ion formed: atom, proton affinity (kJ/mol)
CC(C[NH3+])CC(=O)O: N, 960